Calculated positions (Å), relaxed molecules. Atoms in the order of the SMILES, hydrogens last

atom,x (Å),y (Å),z (Å)
O1,2.703,1.504,1.460
S2,2.270,0.301,0.859
O3,2.969,-0.919,1.014
O4,2.053,0.618,-0.652
O5,0.801,-0.048,1.324
C6,-0.196,0.999,1.233
C7,-1.441,0.442,0.581
C8,-1.338,0.145,-0.919
C9,-0.875,-1.246,-1.323
O10,0.519,-1.503,-1.123
H11,1.590,-0.162,-1.052
H12,0.210,1.835,0.664
H13,-0.394,1.330,2.250
H14,-2.220,1.192,0.734
H15,-1.762,-0.449,1.126
H16,-0.707,0.891,-1.408
H17,-2.335,0.257,-1.354
H18,-1.459,-2.006,-0.801
H19,-1.040,-1.378,-2.390
H20,0.651,-1.806,-0.220

Bonds of each atom but hydrogen, with their lengths:
O1: S2 1.413
S2: O1 1.413, O3 1.415, O4 1.559, O5 1.580
O3: S2 1.415
O4: S2 1.559, H11 0.991
O5: S2 1.580, C6 1.449
C6: O5 1.449, C7 1.512, H12 1.090, H13 1.088
C7: C6 1.512, C8 1.533, H14 1.092, H15 1.093
C8: C7 1.533, C9 1.521, H16 1.093, H17 1.094
C9: C8 1.521, O10 1.432, H18 1.091, H19 1.088
O10: C9 1.432, H20 0.962

Double bonds: O1=S2, S2=O3

SMILES: O=S(=O)(O)OCCCCO

atom,x (Å),y (Å),z (Å)
C1,-0.696,1.402,-0.949
C2,-0.528,0.502,0.273
C3,-1.876,0.328,0.971
C4,0.429,1.174,1.268
C5,0.062,-0.870,-0.091
Br6,-1.163,-1.903,-1.244
C7,1.425,-0.857,-0.779
N8,2.053,-2.150,-0.983
H9,-1.355,0.943,-1.686
H10,-1.135,2.352,-0.645
H11,0.260,1.616,-1.427
H12,-2.237,1.296,1.319
H13,-1.785,-0.330,1.837
H14,-2.622,-0.094,0.300
H15,1.377,1.448,0.808
H16,0.633,0.523,2.120
H17,-0.030,2.087,1.648
H18,0.115,-1.480,0.812
H19,2.101,-0.255,-0.171
H20,1.335,-0.364,-1.746
H21,1.451,-2.741,-1.543
H22,2.184,-2.623,-0.097

Bonds of each atom but hydrogen, with their lengths:
C1: C2 1.527, H9 1.090, H10 1.090, H11 1.090
C2: C1 1.527, C3 1.528, C4 1.535, C5 1.537
C3: C2 1.528, H12 1.090, H13 1.091, H14 1.089
C4: C2 1.535, H15 1.089, H16 1.091, H17 1.090
C5: C2 1.537, Br6 1.974, C7 1.527, H18 1.091
Br6: C5 1.974
C7: C5 1.527, N8 1.452, H19 1.090, H20 1.089
N8: C7 1.452, H21 1.013, H22 1.013

SMILES: CC(C)(C)[C@@H](Br)CN

atom,x (Å),y (Å),z (Å)
C1,3.147,-0.273,1.652
S2,3.718,1.098,0.634
C3,2.213,1.489,-0.279
C4,0.908,1.564,0.473
C5,0.316,0.606,-0.270
C6,-1.006,0.000,-0.307
C7,-1.294,-0.993,-1.245
C8,-2.549,-1.591,-1.294
C9,-3.507,-1.179,-0.389
F10,-4.723,-1.748,-0.426
C11,-3.262,-0.197,0.558
C12,-2.006,0.388,0.592
C13,1.540,0.365,-1.133
H14,2.762,-1.089,1.043
H15,2.386,0.049,2.357
H16,4.017,-0.627,2.198
H17,2.465,2.380,-0.854
H18,0.589,2.183,1.301
H19,-0.528,-1.302,-1.943
H20,-2.786,-2.359,-2.015
H21,-4.043,0.092,1.244
H22,-1.797,1.158,1.323
H23,1.430,0.602,-2.192
H24,2.006,-0.614,-1.028

Bonds of each atom but hydrogen, with their lengths:
C1: S2 1.801, H14 1.089, H15 1.086, H16 1.086
S2: C1 1.801, C3 1.803
C3: S2 1.803, C4 1.508, C13 1.564, H17 1.090
C4: C3 1.508, C5 1.349, H18 1.082
C5: C4 1.349, C6 1.455, C13 1.517
C6: C5 1.455, C7 1.396, C12 1.400
C7: C6 1.396, C8 1.391, H19 1.081
C8: C7 1.391, C9 1.381, H20 1.080
C9: C8 1.381, F10 1.343, C11 1.386
F10: C9 1.343
C11: C9 1.386, C12 1.386, H21 1.079
C12: C6 1.400, C11 1.386, H22 1.082
C13: C3 1.564, C5 1.517, H23 1.091, H24 1.089

Double bond: C4=C5
Aromatic bonds: C6:C7, C6:C12, C7:C8, C8:C9, C9:C11, C11:C12

SMILES: CS[C@@H]1C=C(c2ccc(F)cc2)C1